**Calculated electron affinities of radicals (isolated molecules, 298.15 K, from a machine-learned potential, ±0.02 eV)**

radical,anion,electron affinity (eV)
CN(C)[CH]C(=O)OO,CN(C)[CH-]C(=O)OO,1.551
CO[CH]C(=O)OO,CO[CH-]C(=O)OO,1.832
N#C[CH]CC(=O)OO,N#C[CH-]CC(=O)OO,2.019
CC(C)[CH]C(=O)OO,CC(C)[CH-]C(=O)OO,2.124
CC(C)(C)[CH]C(=O)OO,CC(C)(C)[CH-]C(=O)OO,2.192
CS[CH]C(=O)OO,CS[CH-]C(=O)OO,2.218
[CH2]S(=O)CC(=O)OO,[CH2-]S(=O)CC(=O)OO,2.279
CC(C)CC(=O)O[O],CC(C)CC(=O)O[O-],2.436
CC(C)(C)CC(=O)O[O],CC(C)(C)CC(=O)O[O-],2.453
CP(C)[CH]C(=O)OO,CP(C)[CH-]C(=O)OO,2.455
CN(C)CC(=O)O[O],CN(C)CC(=O)O[O-],2.517
C#C[CH]C(=O)OO,C#C[CH-]C(=O)OO,2.528
CP(C)CC(=O)O[O],CP(C)CC(=O)O[O-],2.620
COCC(=O)O[O],COCC(=O)O[O-],2.634
CSCC(=O)O[O],CSCC(=O)O[O-],2.638
C#CCC(=O)O[O],C#CCC(=O)O[O-],2.694
N#CC[CH]C(=O)OO,N#CC[CH-]C(=O)OO,2.765
COC(=O)CC(=O)O[O],COC(=O)CC(=O)O[O-],2.851
N#CCCC(=O)O[O],N#CCCC(=O)O[O-],2.973
CS(=O)CC(=O)O[O],CS(=O)CC(=O)O[O-],3.026
CS(=O)[CH]C(=O)OO,CS(=O)[CH-]C(=O)OO,3.086
N#CCC(=O)O[O],N#CCC(=O)O[O-],3.132
COC(=O)[CH]C(=O)OO,COC(=O)[CH-]C(=O)OO,3.206
N#C[CH]C(=O)OO,N#C[CH-]C(=O)OO,3.336
O=C[CH]C(=O)ON=Cc1ccc([N+](=O)[O-])cc1,O=C[CH-]C(=O)ON=Cc1ccc([N+](=O)[O-])cc1,3.379
[C]#CCC(=O)OO,[C-]#CCC(=O)OO,3.408